# Bonds broken and formed (computed, isolated molecules, 298.15 K, bond dissociation enthalpies in kJ/mol, ±3 kJ/mol)

CC(=O)Oc1cccc(C(=O)CC(C)(C)C)c1 + CCl (chloromethane) → CC(=O)Oc1cccc(C)c1 + CC(C)(C)CC(=O)Cl; broken C-C in CC(=O)Oc1cccc(C(=O)CC(C)(C)C)c1 405.2, C-Cl in CCl (chloromethane) 349.7; formed C-C in CC(=O)Oc1cccc(C)c1 433.1, C-Cl in CC(C)(C)CC(=O)Cl 351.8; ΔH 754.9 - 784.9 = -30.0 kJ/mol

CC(=O)Oc1cccc(C(=O)CCl)c1 + [H][H] (hydrogen) → CC(=O)O (acetic acid) + O=C(CCl)c1ccccc1; broken O-C in CC(=O)Oc1cccc(C(=O)CCl)c1 419.4, H-H in [H][H] (hydrogen) 435.4; formed O-H in CC(=O)O (acetic acid) 457.3, C-H in O=C(CCl)c1ccccc1 472.4; ΔH 854.8 - 929.7 = -74.9 kJ/mol